**Geometry, calculated (gas phase, Å, at the energy minimum)**

25
C9H9N5O2
O 3.7520 -2.5096 0.3170
C -4.0599 0.1986 -1.6617
H -1.9959 2.8179 0.9013
C 3.3672 -1.3658 0.2141
C 4.3026 -0.2284 -0.0885
H 1.3757 -3.1234 0.7638
H -2.1036 1.2141 1.6790
C 1.9090 -1.0576 0.3967
C 1.3860 0.2028 0.3022
H 4.3069 0.4843 0.7365
H -4.5188 -0.6362 -2.1599
H 5.3018 -0.6249 -0.2327
C -2.8308 1.3524 -0.3262
N -0.7966 -0.6934 0.7552
C -0.0033 0.3263 0.5010
N -3.1606 0.0748 -0.6542
H 1.9719 1.0844 0.0899
N -4.2816 1.4594 -1.9320
H 3.9839 0.3046 -0.9840
N -3.4936 2.1987 -1.0751
H -2.7456 -0.7441 -0.2383
C 1.0124 -2.1100 0.6800
O -0.5056 1.5632 0.4129
N -0.2804 -1.9366 0.8485
C -1.8932 1.7485 0.7545
SMILES: CC(=O)c1cnnc(OCc2nnc[nH]2)c1